Reaction thermochemistry (computed, gas phase, 298.15 K, machine-learned potential, ±3 kJ/mol)

{"reaction": "CC1(C(N)=Cc2nnc[nH]2)CCNC1N(O)C(=O)O + BrBr → CC1(C(N)(Br)C(Br)c2nnc[nH]2)CCNC1N(O)C(=O)O", "type": "addition of bromine to the C=C bond", "reaction_enthalpy_kj_per_mol": -33.0, "delta_g_kj_per_mol": 19.3}
{"reaction": "CC1(C(N)=Cc2nnc[nH]2)CCNC1N(O)C(=O)O + ClCl → CC1(C(N)=Cc2nnc[nH]2)C(Cl)CNC1N(O)C(=O)O + Cl", "type": "chlorination of a saturated carbon", "reaction_enthalpy_kj_per_mol": -108.1, "delta_g_kj_per_mol": -110.2}
{"reaction": "N=C(CCl)OCOC(F)(F)F + [H][H] → NC(CCl)OCOC(F)(F)F", "type": "hydrogenation of the C=N bond", "reaction_enthalpy_kj_per_mol": -72.1, "delta_g_kj_per_mol": -36.6}
{"reaction": "N=C(CCl)OCOC(F)(F)F + C → CCCl + N=COCOC(F)(F)F", "type": "exchange of groups with methane", "reaction_enthalpy_kj_per_mol": 26.5, "delta_g_kj_per_mol": 16.2}
{"reaction": "CC(=O)c1cc2c(cc1F)CC2C + C → CC + CC1Cc2cc(F)c(C=O)cc21", "type": "exchange of groups with methane", "reaction_enthalpy_kj_per_mol": 33.7, "delta_g_kj_per_mol": 29.1}
{"reaction": "CC(=O)c1cc2c(cc1F)CC2C + C#N → CC1Cc2cc(F)c(C(C)(O)C#N)cc21", "type": "addition of hydrogen cyanide to the carbonyl group", "reaction_enthalpy_kj_per_mol": -31.3, "delta_g_kj_per_mol": 17.5}
{"reaction": "CN(C)c1cc2ccc([N+](=O)[O-])cc2o1 + 3 [H][H] → CN(C)c1cc2ccc(N)cc2o1 + 2 O", "type": "reduction of the nitro group with hydrogen", "reaction_enthalpy_kj_per_mol": -443.6, "delta_g_kj_per_mol": -430.1}
{"reaction": "CN(C)c1cc2ccc([N+](=O)[O-])cc2o1 + ClCl → CN(CCl)c1cc2ccc([N+](=O)[O-])cc2o1 + Cl", "type": "chlorination of a saturated carbon", "reaction_enthalpy_kj_per_mol": -131.6, "delta_g_kj_per_mol": -127.2}
{"reaction": "FC(F)C1NCCO1 + C → CC1NCCO1 + FCF", "type": "exchange of groups with methane", "reaction_enthalpy_kj_per_mol": 19.6, "delta_g_kj_per_mol": 10.3}
{"reaction": "FC(F)C1NCCO1 + ClCl → FC(F)C1(Cl)NCCO1 + Cl", "type": "chlorination of a saturated carbon", "reaction_enthalpy_kj_per_mol": -143.7, "delta_g_kj_per_mol": -141.3}
{"reaction": "N#Cc1cc(O)n[nH]1 + ClCl → N#Cc1[nH]nc(O)c1Cl + Cl", "type": "chlorination of the aromatic ring", "reaction_enthalpy_kj_per_mol": -98.1, "delta_g_kj_per_mol": -96.8}
{"reaction": "N#Cc1cc(O)n[nH]1 + O → NC(=O)c1cc(O)n[nH]1", "type": "addition of water to the C≡N bond", "reaction_enthalpy_kj_per_mol": -94.2, "delta_g_kj_per_mol": -50.3}
{"reaction": "CC(=O)OC(C)C#N + C → CC + CC(=O)OCC#N", "type": "exchange of groups with methane", "reaction_enthalpy_kj_per_mol": 28.5, "delta_g_kj_per_mol": 24.3}
{"reaction": "CC(=O)OC(C)C#N + ClCl → CC(=O)OC(C)(Cl)C#N + Cl", "type": "chlorination of a saturated carbon", "reaction_enthalpy_kj_per_mol": -100.4, "delta_g_kj_per_mol": -95.5}